Calculated enthalpies of homolysis of NS(=O)(=O)c1ncno1 (isolated molecules, 298.15 K, ±0.5 kcal/mol):

| bond | radicals formed | enthalpy of homolysis (kcal/mol) |
| --- | --- | --- |
| C-S | N[S](=O)=O + [c]1ncno1 | 81.7 |
| N-S | [NH2] (amino radical) + O=[S](=O)c1ncno1 | 82.7 |
| N-H | [NH]S(=O)(=O)c1ncno1 + [H] (hydrogen atom) | 109.8 |
| C-H | NS(=O)(=O)c1n[c]no1 + [H] (hydrogen atom) | 119.7 |